# Bond lengths and angles, calculated (isolated molecules, atoms numbered as in the SMILES, hydrogens last)

## C[C@H]1CCc2c(C(N)=O)cn(/C=N/OC#N)c2CC1

bond: length (Å)
C1-C2: 1.525
C2-C3: 1.530
C3-C4: 1.530
C4-C5: 1.496
C5:C6: 1.439
C6-C7: 1.480
C7-N8: 1.366
C7=O9: 1.218
C6:C10: 1.367
C10:N11: 1.381
N11-C12: 1.371
C12=N13: 1.279
N13-O14: 1.453
O14-C15: 1.297
C15#N16: 1.159
N11:C17: 1.402
C17-C18: 1.491
C18-C19: 1.533
C19-C2: 1.530
C17:C5: 1.364

angle: value (degrees)
C1-C2-C3: 109.2
C1-C2-C19: 108.9
C3-C2-C19: 115.2
C2-C3-C4: 116.1
C3-C4-C5: 113.1
C4-C5-C6: 128.3
C4-C5-C17: 124.4
C6-C5-C17: 107.4
C5-C6-C7: 126.4
C5-C6-C10: 108.0
C7-C6-C10: 125.5
C6-C7-N8: 115.2
C6-C7-O9: 122.6
N8-C7-O9: 122.1

## C[C@H]1CCc2c1cccc2C(C)(C)C[Si](C)(C)C

bond: length (Å)
C1-C2: 1.519
C2-C3: 1.533
C3-C4: 1.533
C4-C5: 1.517
C5:C6: 1.399
C6:C7: 1.387
C7:C8: 1.388
C8:C9: 1.392
C9:C10: 1.401
C10-C11: 1.531
C11-C12: 1.532
C11-C13: 1.535
C11-C14: 1.547
C14-Si15: 1.889
Si15-C16: 1.870
Si15-C17: 1.872
Si15-C18: 1.873
C6-C2: 1.510
C10:C5: 1.404

angle: value (degrees)
C1-C2-C3: 113.9
C1-C2-C6: 114.7
C3-C2-C6: 101.8
C2-C3-C4: 104.9
C3-C4-C5: 103.1
C4-C5-C6: 108.5
C4-C5-C10: 130.6
C6-C5-C10: 120.9
C5-C6-C7: 121.5
C5-C6-C2: 111.4
C7-C6-C2: 127.1
C6-C7-C8: 118.3
C7-C8-C9: 120.3
C8-C9-C10: 122.5

## C[C@H]1CCc2c[nH]cc2[C@H]1[C@H](C)NN

bond: length (Å)
C1-C2: 1.524
C2-C3: 1.532
C3-C4: 1.526
C4-C5: 1.496
C5:C6: 1.375
C6:N7: 1.370
N7:C8: 1.368
C8:C9: 1.378
C9-C10: 1.504
C10-C11: 1.544
C11-C12: 1.519
C11-N13: 1.467
N13-N14: 1.425
C10-C2: 1.549
C9:C5: 1.426

angle: value (degrees)
C1-C2-C3: 111.2
C1-C2-C10: 113.4
C3-C2-C10: 113.5
C2-C3-C4: 111.1
C3-C4-C5: 109.5
C4-C5-C6: 129.3
C4-C5-C9: 123.2
C6-C5-C9: 107.5
C5-C6-N7: 107.7
C6-N7-C8: 110.0
N7-C8-C9: 107.8
C8-C9-C10: 128.9
C8-C9-C5: 107.1
C10-C9-C5: 124.0

## C[C@H]1CCc2c[nH]cc2[C@@H]1[C@@H](C)NN

bond: length (Å)
C1-C2: 1.527
C2-C3: 1.534
C3-C4: 1.528
C4-C5: 1.497
C5:C6: 1.376
C6:N7: 1.369
N7:C8: 1.370
C8:C9: 1.377
C9-C10: 1.504
C10-C11: 1.546
C11-C12: 1.521
C11-N13: 1.459
N13-N14: 1.428
C10-C2: 1.544
C9:C5: 1.425

angle: value (degrees)
C1-C2-C3: 111.0
C1-C2-C10: 109.9
C3-C2-C10: 112.8
C2-C3-C4: 112.6
C3-C4-C5: 109.5
C4-C5-C6: 129.8
C4-C5-C9: 122.9
C6-C5-C9: 107.3
C5-C6-N7: 107.8
C6-N7-C8: 109.8
N7-C8-C9: 107.8
C8-C9-C10: 128.4
C8-C9-C5: 107.2
C10-C9-C5: 124.4